Relaxed molecules: calculated positions (Å); atoms in the order of the SMILES, hydrogens last

# C=C(/C=C\COC)NC(C)=O

atom x y z
C1 0.030 0.238 -3.129
C2 -0.065 0.486 -1.811
C3 -0.903 1.599 -1.343
C4 -1.494 1.766 -0.150
C5 -1.492 0.797 0.993
O6 -0.259 0.889 1.705
C7 -0.255 0.032 2.829
N8 0.601 -0.233 -0.808
C9 1.332 -1.380 -0.956
C10 1.926 -1.891 0.337
O11 1.474 -1.969 -2.009
H12 0.613 -0.576 -3.518
H13 -0.523 0.873 -3.804
H14 -1.054 2.372 -2.085
H15 -2.052 2.681 0.000
H16 -1.624 -0.229 0.635
H17 -2.315 1.024 1.675
H18 -0.382 -1.012 2.528
H19 -1.056 0.299 3.524
H20 0.704 0.152 3.324
H21 0.596 0.187 0.113
H22 1.222 -2.584 0.797
H23 2.839 -2.432 0.109
H24 2.135 -1.089 1.043

# C#CCC/C(COC)=N/O

atom x y z
C1 -1.821 3.891 1.161
C2 -1.165 3.176 0.445
C3 -0.375 2.288 -0.405
C4 -0.340 0.870 0.159
C5 0.464 -0.080 -0.674
C6 0.592 -1.516 -0.254
O7 -0.136 -1.726 0.931
C8 -0.042 -3.066 1.352
N9 1.024 0.366 -1.731
O10 1.737 -0.662 -2.383
H11 -2.396 4.527 1.786
H12 0.638 2.677 -0.498
H13 -0.793 2.278 -1.411
H14 0.067 0.875 1.171
H15 -1.353 0.478 0.259
H16 1.652 -1.759 -0.114
H17 0.224 -2.162 -1.061
H18 -0.433 -3.746 0.590
H19 0.995 -3.340 1.565
H20 -0.632 -3.163 2.258
H21 2.094 -0.205 -3.146